Calculated geometry (gas phase, Å, at the energy minimum)

22
C8H10N4
H -2.498 -0.024 3.471
H -0.736 0.147 -2.655
C -0.386 -1.607 1.549
H -0.408 -2.574 2.034
C -0.298 0.871 0.310
N -1.754 -0.686 3.326
C 0.394 -0.199 -0.263
C -1.021 0.708 1.481
C 1.167 -0.034 -1.545
H 0.693 -0.081 -3.682
H -1.545 1.551 1.914
H -0.273 1.846 -0.161
H -2.058 -1.626 3.517
N 0.515 1.833 -2.876
H 2.462 1.400 -0.647
N 2.085 1.113 -1.539
H 0.871 -2.277 -0.046
C 0.322 0.369 -2.761
C -1.077 -0.537 2.115
N 1.477 2.185 -2.171
C 0.338 -1.434 0.376
H 1.728 -0.943 -1.748

Structure: Nc1ccc([C@H]2CN=NN2)cc1

22
C8H9F2NO2
H -0.837 -1.410 -0.161
H 1.925 1.234 -0.445
H 1.763 -1.480 -2.702
C 0.948 -1.444 -1.993
H -0.390 1.491 -0.569
C 1.014 -0.664 -0.914
C -0.797 1.250 1.509
O 0.960 -1.708 1.943
O -1.265 2.272 1.941
F -2.962 -0.257 0.422
C -0.871 0.752 0.072
C 0.327 -0.790 1.497
H 0.080 0.402 3.218
H 2.933 0.151 -1.406
C -0.140 -0.601 0.055
C 2.206 0.189 -0.599
H 0.082 -2.060 -2.191
H 2.691 -0.154 0.317
F -2.402 0.239 -1.629
H -2.846 1.612 -0.250
N -0.098 0.309 2.231
C -2.320 0.665 -0.346

Structure: C=C(C)[C@H]1C(=O)NC(=O)[C@@H]1C(F)F

41
C16H23NO
H 0.295 -2.053 4.440
C -0.453 -1.762 1.137
C 1.416 -3.269 1.487
H -1.533 2.972 -1.882
H 1.419 0.948 3.831
H -2.161 -0.714 -2.360
H -2.147 1.441 -3.613
C -0.719 2.422 -2.361
H 2.164 -3.935 1.079
C 0.897 1.653 1.902
N 0.793 0.904 0.776
H -2.124 -0.480 0.786
H -0.720 -0.413 -4.385
H 0.078 -0.661 -1.309
H -2.652 0.678 -1.410
C 1.341 -3.064 2.861
H 0.684 3.014 -0.824
H 0.616 0.155 -3.390
C 0.522 -2.627 0.635
H 0.582 -2.803 -0.432
C 0.365 -2.216 3.373
C -1.402 -1.058 0.203
C -1.795 0.213 -1.910
C -1.287 1.155 -3.002
H 0.033 1.146 -4.720
H -0.302 3.077 -3.128
H -1.974 -1.814 -0.341
C -0.280 0.472 -3.923
C 0.336 2.102 -1.309
H -1.268 -0.899 2.921
H 2.618 2.005 3.096
C -0.216 1.169 -0.233
C 1.929 1.187 2.900
H 2.483 0.312 2.566
H -1.034 1.683 0.281
H 1.208 1.628 -1.768
C -0.757 -0.129 -0.837
H 1.336 0.062 0.713
O 0.200 2.635 2.104
H 2.031 -3.564 3.525
C -0.522 -1.571 2.517

Structure: CC(=O)N[C@H]1CC[C@@H](C)C[C@@H]1Cc1ccccc1

23
C9H9N3OS
N 2.707 0.366 -1.566
H -0.836 0.026 3.816
H 3.703 0.281 -1.440
C 2.006 0.307 -0.366
C -3.443 0.319 3.332
N -4.303 0.301 4.108
H 0.995 0.059 2.156
H 0.324 0.546 -1.457
C -2.384 0.341 2.367
S 2.069 0.355 -3.114
C 1.845 -1.406 -3.425
N 0.648 0.392 -0.514
C -0.027 0.187 1.844
H -1.876 0.693 -0.960
H 1.172 -1.844 -2.692
C -1.060 0.171 2.769
H -3.698 0.662 0.697
C -1.649 0.546 0.088
C -2.675 0.530 1.014
H 2.802 -1.919 -3.417
O 2.600 0.196 0.686
H 1.401 -1.484 -4.416
C -0.321 0.375 0.491

Structure: CSNC(=O)Nc1ccc(C#N)cc1

28
C10H10BNO6
H 1.550 -3.797 -0.089
H -0.662 -1.869 -3.187
H 2.364 -1.586 0.715
H -2.081 1.640 3.693
C 1.701 -1.641 -0.137
C -0.003 -1.783 -2.339
C 1.310 -0.472 -0.786
N -0.065 -4.234 -2.144
C 0.587 1.679 0.207
C 0.044 1.233 1.480
C 1.773 0.881 -0.306
H -3.486 3.940 2.516
O 0.156 2.603 -0.482
C -1.011 1.762 2.148
O -0.813 -4.248 -3.111
O -2.903 3.210 2.732
O -1.881 3.736 0.667
C 0.453 -0.555 -1.887
H 2.218 1.446 -1.123
C 1.255 -2.882 -0.576
O 0.317 -5.227 -1.543
O -1.324 1.171 3.321
H 0.141 0.352 -2.388
H 2.507 0.762 0.490
C 0.409 -2.927 -1.671
B -1.956 2.989 1.768
H -1.140 3.432 0.095
H 0.539 0.384 1.938

Structure: O=C(/C=C(/O)B(O)O)Cc1ccc([N+](=O)[O-])cc1